Calculated positions (Å), relaxed positions (Å), forces (meV/Å, ±9) and work on the way back, half of force times distance (meV), distorted molecules. Atoms in the order of the SMILES, hydrogens last

## C1=C[C@H]2[C@@H]1[C@@H]2[C@@H]1CO1

atom	x (Å)	y (Å)	z (Å)	x0 (Å)	y0 (Å)	z0 (Å)	Fx (meV/Å)	Fy (meV/Å)	Fz (meV/Å)	work (meV)
C1	-0.830	1.967	-0.931	-0.887	1.886	-0.942	-1395	-12829	-4231	583
C2	-1.720	0.797	-1.665	-1.532	0.937	-1.645	19958	1806	15608	2159
C3	-0.564	-0.133	-1.411	-0.549	-0.144	-1.254	-1356	-1616	631	48
C4	0.194	0.694	-0.557	0.184	0.928	-0.464	-2666	9917	-2618	1052
C5	-0.554	-0.092	0.205	-0.480	-0.219	0.261	-1871	-6213	3956	436
C6	0.311	-1.072	0.899	0.381	-1.272	0.866	-248	-3931	-1895	416
C7	1.434	-0.746	1.669	1.515	-0.940	1.726	-2114	-19915	-61	1844
O8	1.812	-1.208	0.377	1.721	-1.360	0.374	-2220	492	-98	64
H9	-1.086	2.858	-0.755	-1.129	2.900	-0.661	-1576	6980	1852	268
H10	-2.300	0.943	-2.223	-2.489	0.899	-2.145	-15275	2869	-14234	825
H11	0.048	-0.862	-1.900	-0.081	-0.891	-1.874	-870	-874	-534	62
H12	1.090	1.084	-0.439	1.254	1.064	-0.452	4553	411	267	368
H13	-1.470	-0.019	0.830	-1.392	-0.009	0.809	488	890	-1128	35
H14	-0.058	-2.152	0.971	-0.093	-2.238	1.008	318	1784	174	-79
H15	1.681	0.043	1.806	1.735	0.104	1.915	5160	16963	3649	856
H16	1.758	-1.686	2.436	1.845	-1.646	2.476	-886	3266	-1338	0

Sum of the work: 8935 meV. Energy above the relaxed shape: 9031 meV

## CC(=O)/C=C(\C)c1ccc([N+](=O)[O-])cc1

atom	x (Å)	y (Å)	z (Å)	x0 (Å)	y0 (Å)	z0 (Å)	Fx (meV/Å)	Fy (meV/Å)	Fz (meV/Å)	work (meV)
C1	0.253	3.783	2.057	0.216	3.814	2.083	-2325	953	-1967	32
C2	-0.638	2.609	1.852	-0.693	2.622	1.918	-5555	-797	3354	258
O3	-1.831	2.611	2.468	-1.773	2.567	2.476	5088	-128	-2860	139
C4	-0.150	1.466	1.048	-0.162	1.543	1.054	-533	1522	351	63
C5	-0.845	0.436	0.530	-0.849	0.482	0.585	-116	1323	1051	60
C6	-2.253	0.208	0.875	-2.294	0.209	0.889	-273	-719	145	6
C7	-0.168	-0.517	-0.298	-0.146	-0.508	-0.264	1696	-79	-1154	-1
C8	0.871	-0.074	-1.196	0.829	-0.116	-1.187	-1781	-5979	704	166
C9	1.529	-1.020	-1.995	1.492	-1.051	-1.967	-1078	434	721	23
C10	1.117	-2.330	-1.915	1.172	-2.390	-1.809	-1272	-3589	1925	175
N11	1.858	-3.390	-2.691	1.866	-3.387	-2.633	-2210	-871	2728	69
O12	2.704	-3.003	-3.406	2.689	-2.980	-3.439	2393	730	-2405	30
O13	1.595	-4.580	-2.440	1.577	-4.562	-2.462	98	1037	-482	14
C14	0.173	-2.912	-0.952	0.208	-2.818	-0.911	797	5900	-367	284
C15	-0.470	-1.860	-0.133	-0.456	-1.868	-0.150	556	-3426	-1482	30
H16	0.453	4.177	1.056	0.474	4.232	1.110	417	81	126	10
H17	-0.221	4.569	2.618	-0.272	4.566	2.695	-608	61	118	20
H18	1.115	3.588	2.556	1.147	3.501	2.558	2740	-1023	1112	89
H19	0.869	1.635	0.810	0.886	1.636	0.791	969	-382	-402	12
H20	-2.773	-0.344	0.137	-2.759	-0.326	0.063	-332	-624	-935	27
H21	-2.817	1.064	1.089	-2.831	1.127	1.094	-367	1509	154	50
H22	-2.343	-0.358	1.779	-2.383	-0.410	1.784	168	-533	711	12
H23	1.062	0.875	-1.343	1.048	0.934	-1.317	878	4683	-367	127
H24	2.301	-0.739	-2.673	2.234	-0.761	-2.693	326	86	-389	-8
H25	0.001	-3.946	-0.855	-0.010	-3.871	-0.820	-146	-818	-20	-30
H26	-1.217	-2.234	0.589	-1.212	-2.188	0.552	471	647	-373	23

Sum of the work: 1680 meV. Energy above the relaxed shape: 1733 meV

## C=C/C=C/N(C)Cc1ccc(F)cc1

atom	x (Å)	y (Å)	z (Å)	x0 (Å)	y0 (Å)	z0 (Å)	Fx (meV/Å)	Fy (meV/Å)	Fz (meV/Å)	work (meV)
C1	-4.488	-1.754	-0.380	-4.488	-1.754	-0.380	-48	-57	-1	0
C2	-3.361	-1.629	0.335	-3.361	-1.629	0.335	-125	108	-115	0
C3	-2.511	-0.457	0.341	-2.511	-0.457	0.341	1899	-1452	1959	0
C4	-1.353	-0.508	1.158	-1.388	-0.404	1.088	-3689	8579	-6207	728
N5	-0.550	0.675	1.249	-0.550	0.675	1.249	-74	-1992	784	0
C6	-0.808	1.854	0.456	-0.808	1.854	0.456	-296	-441	-9	0
C7	0.843	0.415	1.564	0.843	0.415	1.564	97	253	-9	0
C8	1.732	0.252	0.351	1.732	0.252	0.351	20	-12	6	0
C9	1.386	-0.632	-0.674	1.386	-0.632	-0.674	30	5	-25	0
C10	2.194	-0.775	-1.796	2.194	-0.775	-1.796	6	27	39	0
C11	3.354	-0.023	-1.876	3.354	-0.023	-1.876	-26	-30	-3	0
F12	4.138	-0.157	-2.958	4.138	-0.157	-2.958	8	1	-7	0
C13	3.729	0.861	-0.884	3.729	0.861	-0.884	22	7	-23	0
C14	2.903	0.994	0.227	2.903	0.994	0.227	-18	2	27	0
H15	-5.077	-2.658	-0.342	-5.077	-2.658	-0.342	-13	0	-16	0
H16	-4.841	-0.952	-1.014	-4.841	-0.952	-1.014	-4	9	-7	0
H17	-3.044	-2.457	0.962	-3.044	-2.457	0.962	-20	8	-22	0
H18	-2.811	0.385	-0.269	-2.811	0.385	-0.269	310	60	166	0
H19	-1.099	-1.272	1.671	-1.099	-1.272	1.671	1782	-5037	3472	0
H20	-0.112	2.636	0.752	-0.112	2.636	0.752	25	-54	45	0
H21	-1.824	2.201	0.643	-1.824	2.201	0.643	16	7	-21	0
H22	-0.692	1.671	-0.617	-0.692	1.671	-0.617	-6	13	-44	0
H23	0.877	-0.482	2.183	0.877	-0.482	2.183	33	6	14	0
H24	1.223	1.242	2.169	1.223	1.242	2.169	77	-6	19	0
H25	0.471	-1.205	-0.604	0.471	-1.205	-0.604	-3	5	-6	0
H26	1.938	-1.452	-2.597	1.938	-1.452	-2.597	0	-8	-11	0
H27	4.639	1.433	-0.989	4.639	1.433	-0.989	1	-2	-4	0
H28	3.177	1.690	1.010	3.177	1.690	1.010	-3	-1	-3	0

Sum of the work: 728 meV. Energy above the relaxed shape: 678 meV

## C=CC/C=C\N[C@@H](C=C)C(F)(F)F

atom	x (Å)	y (Å)	z (Å)	x0 (Å)	y0 (Å)	z0 (Å)	Fx (meV/Å)	Fy (meV/Å)	Fz (meV/Å)	work (meV)
C1	0.834	2.457	0.671	0.834	2.457	0.671	-4	-6	-1	0
C2	1.989	1.895	0.320	1.989	1.895	0.320	14	6	7	0
C3	2.243	1.112	-0.945	2.243	1.112	-0.945	-10	-23	-1	0
C4	1.067	0.937	-1.861	1.067	0.937	-1.861	37	5	4	0
C5	0.026	0.148	-1.573	0.026	0.148	-1.573	-38	-3	1	0
N6	-0.092	-0.602	-0.406	-0.092	-0.602	-0.406	-97	14	-38	0
C7	-1.374	-1.126	-0.023	-1.374	-1.126	-0.023	-763	535	-210	0
C8	-1.263	-2.326	0.883	-1.263	-2.326	0.883	-5069	3895	-1778	0
C9	-0.131	-2.807	0.987	-0.128	-2.978	1.118	2535	-8528	5950	1123
C10	-2.249	-0.065	0.645	-2.249	-0.065	0.645	102	41	-160	0
F11	-1.699	0.388	1.775	-1.699	0.388	1.775	-11	-3	16	0
F12	-2.437	0.988	-0.157	-2.437	0.988	-0.157	-39	50	19	0
F13	-3.457	-0.554	0.950	-3.457	-0.554	0.950	-30	-31	22	0
H14	-0.039	2.393	0.035	-0.039	2.393	0.035	-3	-1	-2	0
H15	0.739	2.996	1.602	0.739	2.996	1.602	5	6	7	0
H16	2.841	1.984	0.986	2.841	1.984	0.986	-5	-1	-6	0
H17	2.628	0.126	-0.655	2.628	0.126	-0.655	-3	19	-1	0
H18	3.062	1.590	-1.485	3.062	1.590	-1.485	3	2	-3	0
H19	1.063	1.445	-2.813	1.063	1.445	-2.813	-6	5	-6	0
H20	-0.784	0.020	-2.279	-0.784	0.020	-2.279	4	2	0	0
H21	0.447	-0.252	0.372	0.447	-0.252	0.372	12	26	14	0
H22	-1.914	-1.412	-0.929	-1.914	-1.412	-0.929	3	59	-11	0
H23	-2.186	-2.651	1.345	-2.186	-2.651	1.345	308	-208	87	0
H24	0.800	-2.675	0.656	0.800	-2.675	0.656	2927	1309	-1711	0
H25	-0.116	-3.837	1.771	-0.116	-3.837	1.771	127	2830	-2201	0

Sum of the work: 1123 meV. Energy above the relaxed shape: 1264 meV

## C=C(C)CSCN

atom	x (Å)	y (Å)	z (Å)	x0 (Å)	y0 (Å)	z0 (Å)	Fx (meV/Å)	Fy (meV/Å)	Fz (meV/Å)	work (meV)
C1	-0.306	0.963	1.532	-0.306	0.963	1.532	-23	5	-39	0
C2	-0.604	1.075	0.234	-0.604	1.075	0.234	33	1	10	0
C3	-1.980	1.404	-0.258	-1.980	1.404	-0.258	-20	14	11	0
C4	0.447	0.844	-0.807	0.447	0.844	-0.807	21	-6	34	0
S5	0.227	-0.740	-1.673	0.227	-0.740	-1.673	6	-101	-13	0
C6	0.617	-1.857	-0.315	0.617	-1.857	-0.315	-390	-2054	-811	0
N7	1.992	-1.696	0.129	1.992	-1.696	0.129	-155	-78	-26	0
H8	0.699	0.724	1.852	0.699	0.724	1.852	20	-3	5	0
H9	-1.058	1.113	2.293	-1.058	1.113	2.293	-11	6	19	0
H10	-2.681	1.506	0.567	-2.681	1.506	0.567	-2	3	-1	0
H11	-2.341	0.626	-0.931	-2.341	0.626	-0.931	0	-8	-11	0
H12	-1.971	2.340	-0.822	-1.971	2.340	-0.822	6	-11	6	0
H13	1.445	0.847	-0.373	1.445	0.847	-0.373	-13	6	-4	0
H14	0.399	1.598	-1.594	0.399	1.598	-1.594	-5	7	-10	0
H15	-0.046	-1.638	0.522	-0.046	-1.638	0.522	-12	-98	-24	0
H16	0.341	-2.949	-0.739	0.367	-2.850	-0.701	530	2296	886	137
H17	2.166	-2.271	0.944	2.166	-2.271	0.944	0	12	-21	0
H18	2.629	-1.989	-0.599	2.629	-1.989	-0.599	14	11	-11	0

Sum of the work: 137 meV. Energy above the relaxed shape: 154 meV